**Computed bonds broken and formed (gas phase, 298.15 K, bond dissociation enthalpies in kcal/mol, ±0.5 kcal/mol)**

N#Cc1nc(C(N)=O)cs1 + N → NC(N)=O + N#Cc1nccs1
Broken: C-C in N#Cc1nc(C(N)=O)cs1 106.3, N-H in N 107.2
Formed: C-N in NC(N)=O 96.9, C-H in N#Cc1nccs1 115.3
ΔH = 213.5 - 212.2 = 1.3 kcal/mol

N#Cc1nc(C=O)cs1 + C → Cc1nc(C=O)cs1 + C#N
Broken: C-C in N#Cc1nc(C=O)cs1 127.1, C-H in C 104.7
Formed: C-C in Cc1nc(C=O)cs1 105.3, C-H in C#N 126.3
ΔH = 231.8 - 231.6 = 0.2 kcal/mol

N#Cc1nc(CO)cs1 + N → N#CN + OCc1cscn1
Broken: C-C in N#Cc1nc(CO)cs1 128.0, N-H in N 107.2
Formed: C-N in N#CN 116.9, C-H in OCc1cscn1 111.9
ΔH = 235.2 - 228.8 = 6.4 kcal/mol